## Conformers, computed (isolated molecules, atoms numbered as in the SMILES, hydrogens last, ±0.4 kJ/mol)

### COC(=O)[C@]1(OC)C[C@H]1OCC(=O)N[C@H]1C[C@H](C(N)=O)CCN1

{"conformer": "1", "shape": "C1-O2-C3-O4 -1°; O2-C3-C5-O6 -176°; C3-C5-O6-C7 -76°; C8-C9-O10-C11 148°; C9-O10-C11-C12 81°; N14 on C15 equatorial; C18 on C17 axial", "relative_energy_kj_per_mol": 0.00}
{"conformer": "2", "shape": "C1-O2-C3-O4 1°; O2-C3-C5-O6 1°; C3-C5-O6-C7 -78°; C8-C9-O10-C11 -80°; C9-O10-C11-C12 170°; N14 on C15 equatorial; C18 on C17 axial", "relative_energy_kj_per_mol": 2.38}
{"conformer": "3", "shape": "C1-O2-C3-O4 2°; O2-C3-C5-O6 -3°; C3-C5-O6-C7 -79°; C8-C9-O10-C11 134°; C9-O10-C11-C12 37°; N14 on C15 equatorial; C18 on C17 axial", "relative_energy_kj_per_mol": 8.01}
{"conformer": "4", "shape": "C1-O2-C3-O4 0°; O2-C3-C5-O6 5°; C3-C5-O6-C7 74°; C8-C9-O10-C11 -79°; C9-O10-C11-C12 -82°; N14 on C15 axial; C18 on C17 equatorial", "relative_energy_kj_per_mol": 13.60}
{"conformer": "5", "shape": "C1-O2-C3-O4 0°; O2-C3-C5-O6 2°; C3-C5-O6-C7 72°; C8-C9-O10-C11 -142°; C9-O10-C11-C12 -64°; N14 on C15 equatorial; C18 on C17 axial", "relative_energy_kj_per_mol": 20.42}

### COC(=O)[C@]1(OC)C[C@H]1OCC(=O)N[C@H]1C[C@@H](C(N)=O)CCN1

{"conformer": "1", "shape": "C1-O2-C3-O4 -2°; O2-C3-C5-O6 -4°; C3-C5-O6-C7 -80°; C8-C9-O10-C11 -179°; C9-O10-C11-C12 -108°; hydrogen bond N14-H···O6 2.01 Å; hydrogen bond N19-H···N23 2.02 Å; hydrogen bond N23-H···O13 2.30 Å", "relative_energy_kj_per_mol": 0.00}
{"conformer": "2", "shape": "C1-O2-C3-O4 -5°; O2-C3-C5-O6 -172°; C3-C5-O6-C7 -74°; C8-C9-O10-C11 -172°; C9-O10-C11-C12 -65°; hydrogen bond N14-H···O6 1.95 Å", "relative_energy_kj_per_mol": 19.41}
{"conformer": "3", "shape": "C1-O2-C3-O4 0°; O2-C3-C5-O6 3°; C3-C5-O6-C7 75°; C8-C9-O10-C11 -77°; C9-O10-C11-C12 -80°; N14 on C15 equatorial; C18 on C17 equatorial", "relative_energy_kj_per_mol": 19.72}
{"conformer": "4", "shape": "C1-O2-C3-O4 -1°; O2-C3-C5-O6 176°; C3-C5-O6-C7 -78°; C8-C9-O10-C11 -171°; C9-O10-C11-C12 178°; N14 on C15 equatorial; C18 on C17 equatorial; hydrogen bond N19-H···O6 2.21 Å", "relative_energy_kj_per_mol": 25.96}
{"conformer": "5", "shape": "C1-O2-C3-O4 0°; O2-C3-C5-O6 -1°; C3-C5-O6-C7 -78°; C8-C9-O10-C11 160°; C9-O10-C11-C12 -131°; hydrogen bond N14-H···O6 2.07 Å; hydrogen bond N23-H···O20 2.14 Å", "relative_energy_kj_per_mol": 26.15}